**Proton affinities, calculated (isolated molecules, 298.15 K, ±1.7 kJ/mol)**

CC(N)=NO

ion formed: atom | proton affinity (kJ/mol)
CC(N)=[NH+]O: N | 922
CC(N)=N[OH2+]: O | 773

CC(S)=NO

CC(S)=[NH+]O: N | 860
CC(S)=N[OH2+]: O | 752
CC([SH2+])=NO: S | 752